Computed positions (Å), relaxed molecules. Atoms in no particular order

H1: at (-1.548, 2.603, -0.835)
H2: at (1.541, -3.413, 2.868)
H3: at (3.194, -1.687, 2.225)
C4: at (1.747, -0.441, 1.254)
C5: at (-0.839, 2.124, -1.511)
H6: at (-1.568, -1.114, 1.006)
C7: at (-1.407, 2.016, -2.909)
O8: at (0.028, 0.876, 0.278)
H9: at (-0.697, 1.563, -3.592)
Cl10: at (-1.787, 3.641, -3.537)
C11: at (0.411, -0.301, 0.925)
O12: at (-0.656, -0.277, -1.545)
H13: at (-0.840, -3.127, 2.261)
C14: at (-0.115, -2.376, 1.981)
C15: at (-0.533, -1.251, 1.280)
H16: at (-2.325, 1.440, -2.924)
C17: at (1.224, -2.537, 2.322)
H18: at (2.450, 0.326, 0.962)
H19: at (0.061, 2.738, -1.503)
C20: at (2.153, -1.569, 1.959)
C21: at (-0.498, 0.763, -0.968)

Bonds of each atom but hydrogen, with their lengths:
C4: C11 1.383, H18 1.081, C20 1.391
C5: H1 1.090, C7 1.513, H19 1.090, C21 1.504
C7: C5 1.513, H9 1.084, Cl10 1.783, H16 1.084
O8: C11 1.397, C21 1.357
Cl10: C7 1.783
C11: C4 1.383, O8 1.397, C15 1.386
O12: C21 1.200
C14: H13 1.081, C15 1.390, C17 1.391
C15: H6 1.079, C11 1.386, C14 1.390
C17: H2 1.080, C14 1.391, C20 1.390
C20: H3 1.081, C4 1.391, C17 1.390
C21: C5 1.504, O8 1.357, O12 1.200

Double bond: O12=C21
Aromatic bonds: C4:C11, C4:C20, C11:C15, C14:C15, C14:C17, C17:C20

SMILES: O=C(CCCl)Oc1ccccc1

Atoms in the order of the SMILES: O12, C21, C5, C7, Cl10, O8, C11, C4, C20, C17, C14, C15

C1: at (-0.666, 0.735, -0.553)
Si2: at (-0.198, -2.175, 0.652)
O3: at (1.423, -0.005, 1.455)
H4: at (-1.652, -2.316, 0.448)
H5: at (-0.448, 1.569, 1.402)
H6: at (-0.289, -0.084, 4.766)
O7: at (-1.331, 0.563, -5.427)
C8: at (-0.766, 0.630, 0.944)
H9: at (0.678, 0.905, 3.652)
H10: at (1.482, 1.682, -3.024)
O11: at (0.680, 1.343, -5.247)
C12: at (-1.722, 0.309, -1.360)
H13: at (2.207, -1.311, 2.867)
H14: at (-2.623, -0.073, -0.902)
C15: at (-1.634, 0.368, -2.746)
H16: at (2.489, -1.769, 1.171)
N17: at (-0.366, 0.927, -4.772)
H18: at (-1.099, 0.986, 3.609)
H19: at (3.357, -0.392, 1.869)
C20: at (-0.241, 0.331, 3.764)
C21: at (0.596, 1.300, -2.540)
H22: at (0.296, -3.272, 1.503)
C23: at (0.490, 1.235, -1.159)
H24: at (-1.801, 0.442, 1.232)
C25: at (2.415, -0.930, 1.868)
H26: at (1.311, 1.561, -0.539)
H27: at (0.494, -2.200, -0.651)
C28: at (0.098, -0.492, 1.534)
H29: at (-2.442, 0.042, -3.381)
O30: at (-0.263, -0.777, 2.873)
C31: at (-0.471, 0.861, -3.310)

Bonds of each atom but hydrogen, with their lengths:
C1: C8 1.504, C12 1.396, C23 1.398
Si2: H4 1.475, H22 1.474, H27 1.476, C28 1.923
O3: C25 1.418, C28 1.414
O7: N17 1.222
C8: C1 1.504, H5 1.092, H24 1.091, C28 1.534
O11: N17 1.222
C12: C1 1.396, H14 1.081, C15 1.390
C15: C12 1.390, H29 1.078, C31 1.383
N17: O7 1.222, O11 1.222, C31 1.467
C20: H6 1.086, H9 1.089, H18 1.091, O30 1.422
C21: H10 1.079, C23 1.387, C31 1.387
C23: C1 1.398, C21 1.387, H26 1.079
C25: O3 1.418, H13 1.089, H16 1.093, H19 1.085
C28: Si2 1.923, O3 1.414, C8 1.534, O30 1.416
O30: C20 1.422, C28 1.416
C31: C15 1.383, N17 1.467, C21 1.387

Double bond: O7=N17
Aromatic bonds: C1:C12, C1:C23, C12:C15, C15:C31, C21:C23, C21:C31

SMILES: COC([SiH3])(Cc1ccc([N+](=O)[O-])cc1)OC

Atoms in the order of the SMILES: C20, O30, C28, Si2, C8, C1, C23, C21, C31, N17, O7, O11, C15, C12, O3, C25

C1: at (-1.034, -0.829, -1.232)
F2: at (-2.183, -1.432, -1.568)
H3: at (1.349, -0.734, 1.830)
F4: at (-0.155, -1.806, -0.954)
Si5: at (0.352, 1.051, 0.449)
H6: at (-1.971, 0.835, -0.361)
H7: at (2.036, -0.736, 0.207)
H8: at (0.809, 1.891, -0.673)
C9: at (1.699, -0.096, 1.020)
H10: at (2.553, 0.475, 1.383)
H11: at (-1.585, -0.463, 0.760)
F12: at (-0.588, -0.206, -2.332)
C13: at (-1.201, 0.115, -0.082)
H14: at (-0.083, 1.933, 1.552)

Bonds of each atom but hydrogen, with their lengths:
C1: F2 1.340, F4 1.343, F12 1.341, C13 1.497
F2: C1 1.340
F4: C1 1.343
Si5: H8 1.474, C9 1.859, C13 1.889, H14 1.478
C9: H3 1.089, Si5 1.859, H7 1.088, H10 1.090
F12: C1 1.341
C13: C1 1.497, Si5 1.889, H6 1.090, H11 1.091

SMILES: C[SiH2]CC(F)(F)F

Atoms in the order of the SMILES: C9, Si5, C13, C1, F2, F12, F4

H1: at (2.031, 0.865, 1.851)
H2: at (2.683, -1.283, 0.763)
H3: at (-0.492, 0.509, -1.982)
H4: at (1.766, -0.848, -1.573)
O5: at (0.178, -0.772, 0.979)
C6: at (-2.698, -0.454, 0.494)
C7: at (0.319, -0.305, -0.138)
H8: at (-4.715, -0.135, -0.052)
C9: at (2.835, -0.338, 0.243)
C10: at (1.700, -0.133, -0.746)
C11: at (2.939, 0.795, 1.255)
C12: at (-4.020, -0.483, 0.697)
H13: at (3.771, -0.421, -0.311)
O14: at (-3.032, 0.466, -1.642)
H15: at (1.757, 0.859, -1.203)
C16: at (-2.109, 0.046, -0.741)
H17: at (3.776, 0.639, 1.932)
H18: at (-2.579, 0.787, -2.426)
H19: at (3.093, 1.751, 0.751)
H20: at (-4.421, -0.858, 1.627)
C21: at (-0.785, 0.110, -1.016)
H22: at (-1.996, -0.797, 1.237)

Bonds of each atom but hydrogen, with their lengths:
O5: C7 1.219
C6: C12 1.338, C16 1.457, H22 1.078
C7: O5 1.219, C10 1.519, C21 1.470
C9: H2 1.089, C10 1.519, C11 1.523, H13 1.091
C10: H4 1.095, C7 1.519, C9 1.519, H15 1.094
C11: H1 1.088, C9 1.523, H17 1.088, H19 1.092
C12: C6 1.338, H8 1.079, H20 1.080
O14: C16 1.357, H18 0.961
C16: C6 1.457, O14 1.357, C21 1.354
C21: H3 1.085, C7 1.470, C16 1.354

Double bonds: O5=C7, C6=C12, C16=C21

SMILES: C=C/C(O)=C\C(=O)CCC

Atoms in the order of the SMILES: C12, C6, C16, O14, C21, C7, O5, C10, C9, C11

H1: at (2.245, -0.414, -2.115)
C2: at (-1.373, -1.297, 1.548)
H3: at (-2.127, -1.423, -0.504)
N4: at (-2.374, -2.157, 1.902)
C5: at (0.576, 0.648, 0.129)
C6: at (-1.370, -0.949, 0.108)
H7: at (-0.632, 0.046, -1.559)
O8: at (-0.566, -0.896, 2.370)
H9: at (-2.486, -2.359, 2.878)
C10: at (0.843, 2.055, -0.377)
H11: at (-3.116, -2.383, 1.270)
H12: at (0.229, 2.396, -1.197)
C13: at (1.809, 0.967, -0.694)
H14: at (0.735, 0.469, 1.178)
H15: at (1.112, 2.800, 0.355)
H16: at (2.733, 0.961, -0.125)
C17: at (-0.516, -0.105, -0.493)
H18: at (2.427, 1.128, -2.615)
N19: at (1.848, 0.515, -2.058)

Bonds of each atom but hydrogen, with their lengths:
C2: N4 1.366, C6 1.481, O8 1.220
N4: C2 1.366, H9 1.003, H11 1.001
C5: C10 1.519, C13 1.516, H14 1.076, C17 1.465
C6: C2 1.481, H3 1.083, C17 1.343
O8: C2 1.220
C10: C5 1.519, H12 1.080, C13 1.489, H15 1.079
C13: C5 1.516, C10 1.489, H16 1.085, N19 1.437
C17: C5 1.465, C6 1.343, H7 1.083
N19: H1 1.012, C13 1.437, H18 1.011

Double bonds: C2=O8, C6=C17

SMILES: NC(=O)/C=C\[C@@H]1C[C@@H]1N

Atoms in the order of the SMILES: N4, C2, O8, C6, C17, C5, C10, C13, N19

H1: at (3.452, 0.642, 1.788)
C2: at (1.168, 1.269, 4.211)
C3: at (0.164, 0.084, 2.367)
H4: at (-0.888, 0.658, 4.141)
C5: at (2.392, 1.254, 3.549)
H6: at (-0.714, 0.972, 0.105)
C7: at (1.543, -0.532, 0.356)
H8: at (-0.692, -0.411, 1.932)
C9: at (1.383, 0.082, 1.681)
C10: at (-2.366, -0.598, -3.796)
H11: at (2.477, -1.061, 0.199)
N12: at (-2.288, -1.482, -4.941)
H13: at (-2.329, 0.906, -1.622)
C14: at (0.679, -0.486, -0.678)
H15: at (3.262, 1.702, 4.006)
H16: at (0.958, -1.024, -1.575)
C17: at (0.059, 0.674, 3.621)
C18: at (-0.548, 0.281, -0.712)
H19: at (-3.235, 0.037, -3.825)
C20: at (-1.477, 0.243, -1.694)
C21: at (-1.426, -0.624, -2.847)
O22: at (-1.344, -2.255, -5.035)
C23: at (2.499, 0.657, 2.300)
O24: at (-3.201, -1.386, -5.753)
H25: at (1.085, 1.727, 5.187)
H26: at (-0.617, -1.330, -2.967)

Bonds of each atom but hydrogen, with their lengths:
C2: C5 1.392, C17 1.390, H25 1.081
C3: H8 1.080, C9 1.399, C17 1.390
C5: C2 1.392, H15 1.080, C23 1.388
C7: C9 1.469, H11 1.085, C14 1.348
C9: C3 1.399, C7 1.469, C23 1.400
C10: N12 1.449, H19 1.077, C21 1.336
N12: C10 1.449, O22 1.224, O24 1.226
C14: C7 1.348, H16 1.083, C18 1.447
C17: C2 1.390, C3 1.390, H4 1.080
C18: H6 1.083, C14 1.447, C20 1.352
C20: H13 1.082, C18 1.352, C21 1.444
C21: C10 1.336, C20 1.444, H26 1.080
O22: N12 1.224
C23: H1 1.082, C5 1.388, C9 1.400
O24: N12 1.226

Double bonds: C7=C14, C10=C21, N12=O24, C18=C20
Aromatic bonds: C2:C5, C2:C17, C3:C9, C3:C17, C5:C23, C9:C23

SMILES: O=[N+]([O-])/C=C/C=C\C=C/c1ccccc1

Atoms in the order of the SMILES: O24, N12, O22, C10, C21, C20, C18, C14, C7, C9, C23, C5, C2, C17, C3

C1: at (1.443, 0.622, -0.631)
H2: at (1.397, -2.237, 4.471)
H3: at (1.602, -0.789, -2.234)
O4: at (-0.348, -1.122, 0.692)
H5: at (0.481, 0.279, 1.959)
H6: at (-3.559, -0.774, 0.556)
H7: at (-2.880, -2.408, 0.672)
H8: at (-1.497, 0.429, -1.155)
C9: at (-2.313, -0.151, -1.595)
C10: at (0.926, 1.121, -2.943)
H11: at (1.166, 2.257, 0.736)
C12: at (1.878, -0.353, 0.430)
H13: at (1.574, -2.596, 2.055)
H14: at (-3.254, 0.393, -1.464)
C15: at (0.667, 2.825, -1.268)
H16: at (0.403, 3.836, -0.989)
C17: at (-1.552, -0.847, 1.207)
H18: at (0.680, -0.559, 4.169)
C19: at (1.189, -1.664, 2.455)
H20: at (-2.116, -0.282, -2.654)
C21: at (1.088, -1.477, 3.768)
O22: at (-2.400, -1.444, -1.026)
C23: at (1.349, 0.228, -1.963)
H24: at (2.178, -1.294, -0.034)
C25: at (0.785, -0.634, 1.450)
C26: at (1.099, 1.932, -0.294)
H27: at (0.862, 0.797, -3.972)
C28: at (-2.679, -1.389, 0.341)
C29: at (0.581, 2.422, -2.598)
H30: at (0.249, 3.117, -3.356)
O31: at (-1.742, -0.265, 2.245)
H32: at (2.742, 0.032, 0.975)

Bonds of each atom but hydrogen, with their lengths:
C1: C12 1.505, C23 1.392, C26 1.396
O4: C17 1.338, C25 1.448
C9: H8 1.094, H14 1.095, H20 1.085, O22 1.415
C10: C23 1.392, H27 1.081, C29 1.389
C12: C1 1.505, H24 1.091, C25 1.521, H32 1.092
C15: H16 1.082, C26 1.390, C29 1.392
C17: O4 1.338, C28 1.521, O31 1.205
C19: H13 1.085, C21 1.330, C25 1.495
C21: H2 1.080, H18 1.082, C19 1.330
O22: C9 1.415, C28 1.396
C23: C1 1.392, H3 1.082, C10 1.392
C25: O4 1.448, H5 1.089, C12 1.521, C19 1.495
C26: C1 1.396, H11 1.082, C15 1.390
C28: H6 1.095, H7 1.090, C17 1.521, O22 1.396
C29: C10 1.389, C15 1.392, H30 1.081
O31: C17 1.205

Double bonds: C17=O31, C19=C21
Aromatic bonds: C1:C23, C1:C26, C10:C23, C10:C29, C15:C26, C15:C29

SMILES: C=C[C@@H](Cc1ccccc1)OC(=O)COC

Atoms in the order of the SMILES: C21, C19, C25, C12, C1, C23, C10, C29, C15, C26, O4, C17, O31, C28, O22, C9

H1: at (4.792, -0.529, -2.502)
H2: at (3.366, -1.629, -0.912)
H3: at (-3.071, -1.359, 0.261)
C4: at (-2.849, -0.317, 0.512)
H5: at (3.206, -0.805, 0.646)
H6: at (3.462, 1.429, -0.555)
C7: at (1.523, -0.627, -0.607)
C8: at (-3.837, 0.209, 1.503)
H9: at (-2.882, 0.243, -0.421)
C10: at (4.542, 0.414, -2.034)
O11: at (-0.574, -0.464, 0.002)
C12: at (3.696, 0.473, -1.009)
C13: at (-4.725, 1.157, 1.217)
H14: at (-3.798, -0.222, 2.495)
N15: at (0.779, -0.557, 0.423)
H16: at (1.105, -0.594, -1.611)
O17: at (-1.119, -0.209, 2.197)
H18: at (-4.767, 1.610, 0.234)
H19: at (-5.431, 1.505, 1.956)
C20: at (-1.439, -0.309, 1.052)
H21: at (5.014, 1.304, -2.425)
C22: at (3.003, -0.724, -0.421)

Bonds of each atom but hydrogen, with their lengths:
C4: H3 1.095, C8 1.495, H9 1.089, C20 1.510
C7: N15 1.273, H16 1.088, C22 1.495
C8: C4 1.495, C13 1.330, H14 1.082
C10: H1 1.082, C12 1.330, H21 1.081
O11: N15 1.420, C20 1.369
C12: H6 1.084, C10 1.330, C22 1.503
C13: C8 1.330, H18 1.083, H19 1.080
N15: C7 1.273, O11 1.420
O17: C20 1.193
C20: C4 1.510, O11 1.369, O17 1.193
C22: H2 1.092, H5 1.089, C7 1.495, C12 1.503

Double bonds: C7=N15, C8=C13, C10=C12, O17=C20

SMILES: C=CC/C=N/OC(=O)CC=C

Atoms in the order of the SMILES: C10, C12, C22, C7, N15, O11, C20, O17, C4, C8, C13